# Computed geometry (isolated molecules, Å, at the energy minimum)

## O=C(Cc1nnns1)[C@H]1CO[C@@H]2CCS[C@H]2C1, C10H13N3O2S2

Rotational constants (GHz): 1.130, 0.150, 0.140

30
C10H13N3O2S2
N 4.23 -2.78 1.33
C -1.87 -0.21 -0.20
C -2.00 1.26 -0.56
C -3.48 1.56 -0.57
H -4.09 0.78 -2.51
C -0.43 -0.65 -0.32
C 1.87 -0.02 0.40
H 2.46 -0.78 2.28
C 2.42 -1.15 1.25
O -1.27 2.05 0.35
H 0.13 0.10 1.62
N 5.96 -2.15 0.07
O 2.58 0.58 -0.38
C 0.41 0.29 0.58
H -2.20 -0.33 0.84
C 0.12 1.75 0.24
H 1.72 -1.99 1.27
S -3.05 -1.03 -1.30
H 0.47 1.97 -0.77
S 4.88 -0.89 -0.18
H -1.59 1.39 -1.58
H -3.85 1.48 0.45
C -4.09 0.48 -1.46
N 5.48 -3.03 0.86
C 3.77 -1.64 0.85
H -5.11 0.24 -1.17
H -3.69 2.55 -0.94
H -0.29 -1.69 -0.02
H 0.63 2.42 0.94
H -0.10 -0.56 -1.36

## C#C[C@H]1COC(=O)[C@@H]1C(F)F, C7H6F2O2

Rotational constants (GHz): 1.324, 1.120, 0.696

17
C7H6F2O2
O 1.60 2.27 -1.04
F 1.93 -1.18 1.35
C 0.69 1.51 -0.84
H 2.78 0.43 0.52
H -2.08 1.08 -0.35
C -0.54 -0.45 -0.24
C -1.93 -1.61 1.71
H -1.93 0.13 -1.85
C 0.63 0.42 0.22
C -1.38 0.57 -1.02
H -2.49 -2.07 2.49
O -0.45 1.52 -1.55
C 1.97 -0.27 0.34
H -0.16 -1.20 -0.93
H 0.41 0.90 1.18
F 2.23 -0.95 -0.80
C -1.28 -1.10 0.83

## COc1ccccc1OC(F)(F)F, C8H7F3O2

Rotational constants (GHz): 1.212, 0.663, 0.473

20
C8H7F3O2
H 1.77 1.47 -1.11
H 2.80 1.65 1.10
H -0.65 0.54 -3.57
H 0.98 0.29 -2.90
C -0.01 -0.00 1.98
C 0.04 0.41 -0.41
O -0.62 0.26 -1.58
H -0.54 -0.42 2.83
C 1.85 1.15 1.00
C 0.01 0.77 -2.74
O -1.84 -0.70 0.58
C -0.58 -0.11 0.73
F -1.08 -2.49 -0.51
C 1.27 1.05 -0.26
C 1.22 0.63 2.12
C -1.86 -2.04 0.47
H 1.67 0.72 3.10
F -3.11 -2.41 0.24
F -1.46 -2.64 1.60
H 0.15 1.85 -2.67

## CO[C@@H]1CC[C@H](SC)CC1, C8H16OS

Rotational constants (GHz): 2.301, 0.607, 0.567

26
C8H16OS
H -0.60 1.84 0.69
C -0.29 -1.89 -0.49
H -0.21 2.48 2.83
O 1.07 -0.62 -1.93
H 0.89 1.15 0.05
C -0.17 -0.17 1.35
H -1.33 -2.15 -0.26
H -0.87 -1.11 -2.41
C 1.22 0.19 -3.07
H -1.21 -0.37 1.65
H 0.58 -0.15 -3.89
C -0.89 0.49 -0.96
C -0.15 0.93 0.30
C 0.43 -1.46 0.79
C -0.29 -0.79 -1.54
H -1.29 1.29 3.60
H 2.26 0.12 -3.38
C -0.26 1.61 3.48
H 0.99 1.24 -2.87
H 0.38 -2.25 1.54
H 0.18 -2.78 -0.90
S 0.75 0.25 2.85
H -0.89 1.28 -1.71
H 0.15 1.87 4.45
H 1.49 -1.29 0.56
H -1.94 0.29 -0.73

## F[C@]12C[C@H]1CCCCCN2, C8H14FN

Rotational constants (GHz): 1.819, 1.339, 0.944

24
C8H14FN
C 1.41 -0.95 -1.06
F 2.08 1.54 0.10
N 0.75 0.31 -1.40
C -0.58 -1.82 0.33
H 0.38 3.43 -0.17
H -0.78 2.55 -1.29
C -0.06 2.49 -0.48
C -0.29 1.43 0.59
H -2.34 1.12 1.00
H 1.19 -1.66 -1.86
H 0.04 1.70 1.58
H -0.73 -2.80 0.78
C -1.40 -0.81 1.14
H -0.99 -1.87 -0.68
C 0.93 -1.54 0.26
C -1.53 0.58 0.51
C 0.80 1.29 -0.41
H 2.50 -0.83 -1.00
H 1.23 -0.88 1.08
H -0.97 -0.72 2.14
H 1.48 -2.47 0.40
H -1.81 0.46 -0.54
H 1.11 0.67 -2.28
H -2.41 -1.22 1.27

## CO[C@H]1CCC=C[C@H]1CC#N, C9H13NO

Rotational constants (GHz): 1.300, 0.974, 0.626

24
C9H13NO
C -0.48 -1.62 -1.78
H 1.89 1.66 1.44
H 1.41 0.11 -1.04
H 3.05 1.05 0.23
H 3.20 0.57 1.94
H 0.19 -1.56 -2.64
N -2.75 2.36 1.92
C -1.43 -0.46 -1.83
O 1.71 -0.36 0.94
H -1.03 -2.56 -1.90
C -1.36 0.58 -1.00
H -2.09 1.38 -1.08
H -1.37 -0.44 1.57
H -2.22 -0.48 -2.57
H 1.17 -2.32 -0.56
H -0.14 0.62 2.23
C -0.31 0.73 0.07
C 0.84 -0.25 -0.17
C 0.32 -1.64 -0.49
C -1.95 1.55 1.74
C 2.50 0.80 1.14
H -0.30 -1.99 0.34
H 0.08 1.75 0.02
C -0.92 0.54 1.47